Calculated bond lengths and angles (isolated molecules, atoms numbered as in the SMILES, hydrogens last)

CO/C(Cc1ccccc1)=N/CC#N

bond,length (Å)
C1-O2,1.428
O2-C3,1.344
C3-C4,1.508
C4-C5,1.510
C5:C6,1.393
C6:C7,1.392
C7:C8,1.390
C8:C9,1.392
C9:C10,1.389
C3=N11,1.272
N11-C12,1.453
C12-C13,1.471
C13#N14,1.156
C10:C5,1.396
C1-H15,1.084
C1-H16,1.087
C1-H17,1.087
C4-H18,1.090
C4-H19,1.089
C6-H20,1.082
C7-H21,1.081
C8-H22,1.081
C9-H23,1.081
C10-H24,1.083
C12-H25,1.092
C12-H26,1.088

angle,value (degrees)
C1-O2-C3,115.9
O2-C3-C4,110.8
O2-C3-N11,119.6
C4-C3-N11,129.5
C3-C4-C5,113.0
C4-C5-C6,120.7
C4-C5-C10,120.3
C6-C5-C10,119.0
C5-C6-C7,120.5
C6-C7-C8,120.1
C7-C8-C9,119.7
C8-C9-C10,120.1
C9-C10-C5,120.5
C3-N11-C12,119.4

Clc1ccc(CC=C=CC2CCC2)cc1

bond,length (Å)
Cl1-C2,1.733
C2:C3,1.388
C3:C4,1.391
C4:C5,1.393
C5-C6,1.502
C6-C7,1.516
C7=C8,1.309
C8=C9,1.309
C9-C10,1.497
C10-C11,1.542
C11-C12,1.544
C12-C13,1.544
C5:C14,1.394
C14:C15,1.390
C15:C2,1.388
C13-C10,1.554
C3-H16,1.080
C4-H17,1.083
C6-H18,1.093
C6-H19,1.092
C7-H20,1.085
C9-H21,1.086
C10-H22,1.092
C11-H23,1.088
C11-H24,1.090
C12-H25,1.089
C12-H26,1.088
C13-H27,1.088
C13-H28,1.090
C14-H29,1.082
C15-H30,1.080

angle,value (degrees)
Cl1-C2-C3,119.5
Cl1-C2-C15,119.5
C3-C2-C15,121.0
C2-C3-C4,119.0
C3-C4-C5,121.2
C4-C5-C6,120.7
C4-C5-C14,118.5
C6-C5-C14,120.8
C5-C6-C7,112.7
C6-C7-C8,123.5
C7-C8-C9,176.0
C8-C9-C10,123.8
C9-C10-C11,119.7
C9-C10-C13,117.4

O/C(=C/C1CC1)CC1CCC1

bond,length (Å)
O1-C2,1.375
C2=C3,1.337
C3-C4,1.475
C4-C5,1.508
C5-C6,1.501
C2-C7,1.493
C7-C8,1.519
C8-C9,1.545
C9-C10,1.544
C10-C11,1.545
C6-C4,1.509
C11-C8,1.545
O1-H12,0.960
C3-H13,1.088
C4-H14,1.080
C5-H15,1.080
C5-H16,1.079
C6-H17,1.080
C6-H18,1.079
C7-H19,1.089
C7-H20,1.093
C8-H21,1.091
C9-H22,1.091
C9-H23,1.088
C10-H24,1.089
C10-H25,1.087
C11-H26,1.088
C11-H27,1.091

angle,value (degrees)
O1-C2-C3,122.5
O1-C2-C7,110.3
C3-C2-C7,127.2
C2-C3-C4,126.4
C3-C4-C5,119.1
C3-C4-C6,119.0
C5-C4-C6,59.7
C4-C5-C6,60.2
C5-C6-C4,60.1
C2-C7-C8,111.9
C7-C8-C9,118.5
C7-C8-C11,118.4
C9-C8-C11,88.2
C8-C9-C10,88.2

C=CCCNC(=O)Cc1ccco1

bond,length (Å)
C1=C2,1.333
C2-C3,1.496
C3-C4,1.531
C4-N5,1.448
N5-C6,1.357
C6=O7,1.218
C6-C8,1.527
C8-C9,1.485
C9:C10,1.356
C10:C11,1.434
C11:C12,1.353
C12:O13,1.364
O13:C9,1.368
C1-H14,1.083
C1-H15,1.081
C2-H16,1.086
C3-H17,1.091
C3-H18,1.092
C4-H19,1.090
C4-H20,1.087
N5-H21,1.007
C8-H22,1.086
C8-H23,1.091
C10-H24,1.075
C11-H25,1.075
C12-H26,1.074

angle,value (degrees)
C1-C2-C3,124.3
C2-C3-C4,111.5
C3-C4-N5,111.7
C4-N5-C6,120.6
N5-C6-O7,123.5
N5-C6-C8,115.0
O7-C6-C8,121.5
C6-C8-C9,113.9
C8-C9-C10,133.3
C8-C9-O13,116.8
C10-C9-O13,109.9
C9-C10-C11,106.5
C10-C11-C12,106.1
C11-C12-O13,110.5

C=C[C@]1(C(=O)O)C[C@@H]2CN[C@H](NCC3CCSCC3)CCC[C@H]2N1

bond,length (Å)
C1=C2,1.331
C2-C3,1.504
C3-C4,1.545
C4=O5,1.202
C4-O6,1.331
C3-C7,1.550
C7-C8,1.524
C8-C9,1.513
C9-N10,1.458
N10-C11,1.478
C11-N12,1.448
N12-C13,1.454
C13-C14,1.525
C14-C15,1.529
C15-C16,1.522
C16-S17,1.805
S17-C18,1.807
C18-C19,1.522
C11-C20,1.525
C20-C21,1.531
C21-C22,1.534
C22-C23,1.528
C23-N24,1.476
N24-C3,1.471
C23-C8,1.524
C19-C14,1.527
C1-H25,1.083
C1-H26,1.080
C2-H27,1.083
O6-H28,0.985
C7-H29,1.092
C7-H30,1.088
C8-H31,1.093
C9-H32,1.101
C9-H33,1.093
N10-H34,1.010
C11-H35,1.098
N12-H36,1.013
C13-H37,1.102
C13-H38,1.093
C14-H39,1.097
C15-H40,1.093
C15-H41,1.095
C16-H42,1.089
C16-H43,1.092
C18-H44,1.089
C18-H45,1.092
C19-H46,1.094
C19-H47,1.090
C20-H48,1.095
C20-H49,1.091
C21-H50,1.091
C21-H51,1.093
C22-H52,1.089
C22-H53,1.093
C23-H54,1.099
N24-H55,1.010

angle,value (degrees)
C1-C2-C3,125.5
C2-C3-C4,108.0
C2-C3-C7,111.5
C2-C3-N24,115.6
C4-C3-C7,108.3
C4-C3-N24,109.1
C7-C3-N24,104.1
C3-C4-O5,122.5
C3-C4-O6,113.9
O5-C4-O6,123.5
C3-C7-C8,103.3
C7-C8-C9,114.2
C7-C8-C23,101.8
C9-C8-C23,115.1

CC(=O)OCC[C@H](Br)CC(=O)O

bond,length (Å)
C1-C2,1.499
C2=O3,1.205
C2-O4,1.347
O4-C5,1.438
C5-C6,1.514
C6-C7,1.516
C7-Br8,1.962
C7-C9,1.513
C9-C10,1.506
C10=O11,1.202
C10-O12,1.346
C1-H13,1.088
C1-H14,1.088
C1-H15,1.084
C5-H16,1.086
C5-H17,1.087
C6-H18,1.092
C6-H19,1.093
C7-H20,1.086
C9-H21,1.088
C9-H22,1.095
O12-H23,0.966

angle,value (degrees)
C1-C2-O3,125.6
C1-C2-O4,110.8
O3-C2-O4,123.6
C2-O4-C5,115.7
O4-C5-C6,111.2
C5-C6-C7,114.1
C6-C7-Br8,110.2
C6-C7-C9,112.3
Br8-C7-C9,108.5
C7-C9-C10,112.4
C9-C10-O11,125.1
C9-C10-O12,111.7
O11-C10-O12,123.1